Distorted molecules: calculated positions (Å) and forces (eV/Å, ±0.009); atoms in the order of the SMILES, hydrogens last

# C#CCc1ccnc(CCO)n1

Energy above the relaxed shape: 0.581 eV

atom  x (Å)   y (Å)   z (Å)   Fx (eV/Å)  Fy (eV/Å)  Fz (eV/Å)
C1    4.586   -0.578  -1.385  0.042      0.003      -0.030
C2    3.698   -0.692  -0.579  -0.029     -0.004     0.018
C3    2.615   -0.826  0.388   0.028      -0.004     -0.007
C4    1.273   -0.329  -0.091  0.079      -0.049     -0.051
C5    1.062   0.209   -1.353  -0.049     0.001      0.027
C6    -0.230  0.614   -1.642  0.064      -0.083     -0.017
N7    -1.230  0.504   -0.768  -0.296     -0.065     0.320
C8    -0.926  -0.020  0.427   0.037      0.093      1.339
C9    -1.980  -0.139  1.553   -3.878     -1.784     -8.755
C10   -3.214  0.766   1.194   0.508      0.034      1.021
O11   -3.942  0.430   0.031   0.498      -0.250     0.245
N12   0.285   -0.441  0.798   0.202      -0.007     -0.170
H13   5.379   -0.485  -2.085  -0.016     0.000      0.011
H14   2.863   -0.285  1.303   -0.002     -0.001     0.005
H15   2.500   -1.872  0.676   -0.004     0.002      0.003
H16   1.864   0.301   -2.068  0.014      0.015      -0.009
H17   -0.478  1.041   -2.605  -0.019     -0.003     0.007
H18   -2.383  -1.195  1.416   0.586      1.015      0.640
H19   -1.603  0.012   2.423   2.425      0.983      5.516
H20   -3.908  0.684   2.029   -0.117     0.101      -0.057
H21   -2.865  1.803   1.150   -0.075     0.010      -0.050
H22   -3.310  0.518   -0.692  0.003      -0.009     -0.004

# CC(=O)[C@H](O)COP(=O)(O)O

Energy above the relaxed shape: 10.871 eV

atom  x (Å)   y (Å)   z (Å)   Fx (eV/Å)  Fy (eV/Å)  Fz (eV/Å)
C1    -2.506  -0.362  -0.391  2.826      -8.796     -8.042
C2    -1.046  -0.369  -0.931  0.681      1.697      1.253
O3    -0.656  0.432   -1.745  -0.367     -0.858     -0.432
C4    0.277   -1.447  -0.109  -12.818    2.754      5.377
O5    -0.367  -1.514  1.279   -1.877     -17.522    -8.275
C6    1.444   -0.949  -0.317  7.487      5.110      -5.958
O7    1.924   0.243   0.358   6.637      -9.611     -2.646
P8    1.170   1.391   0.569   18.734     17.279     -8.023
O9    0.067   1.153   1.093   -25.672    -4.982     12.455
O10   2.205   2.362   1.615   -1.222     -1.812     -3.619
O11   0.986   2.284   -0.790  0.661      -1.187     0.838
H12   -3.184  -0.039  -1.133  -0.660     0.329      -0.440
H13   -2.498  -0.004  0.442   -0.124     4.962      9.329
H14   -2.569  -1.529  -0.084  -0.722     2.326      -1.014
H15   -0.221  -2.056  -0.680  -0.948     -4.882     -2.835
H16   -0.185  -0.795  1.509   3.849      17.520     6.414
H17   2.092   -1.670  -0.086  3.550      -2.363     0.811
H18   1.572   -0.752  -1.597  -0.395     -0.489     3.633
H19   1.845   2.372   2.491   -0.564     -0.128     0.452
H20   0.308   1.811   -1.348  0.948      0.655      0.723

# CS(=O)(=O)CCC(F)F

Energy above the relaxed shape: 0.240 eV

atom  x (Å)   y (Å)   z (Å)   Fx (eV/Å)  Fy (eV/Å)  Fz (eV/Å)
C1    1.182   -2.173  -0.989  1.180      -2.374     0.304
S2    0.331   -1.445  0.341   1.360      0.415      0.055
O3    1.256   -1.361  1.446   -0.699     -0.172     -0.255
O4    -0.940  -2.067  0.439   -0.809     -0.543     0.497
C5    0.066   0.174   -0.256  -1.177     0.892      -0.390
C6    -0.679  0.984   0.809   -1.006     -0.131     -0.780
C7    -0.954  2.395   0.359   -1.157     0.976      0.959
F8    -1.730  2.426   -0.763  0.356      -0.309     -0.286
F9    0.201   3.046   0.088   0.070      0.046      -0.154
H10   2.154   -1.689  -1.137  -0.375     -0.016     -0.020
H11   0.575   -2.211  -1.882  -0.119     0.186      -0.137
H12   1.388   -3.268  -0.663  -0.372     1.804      -0.454
H13   -0.525  0.116   -1.198  0.393      -0.038     0.676
H14   1.004   0.651   -0.448  0.666      0.061      -0.194
H15   -0.120  1.006   1.719   0.370      0.070      0.597
H16   -1.663  0.540   1.010   0.304      -0.044     0.030
H17   -1.557  3.015   1.092   1.016      -0.826     -0.447

# COCC/C(=N\O)c1ccc(F)cc1

Energy above the relaxed shape: 7.605 eV

atom  x (Å)   y (Å)   z (Å)   Fx (eV/Å)  Fy (eV/Å)  Fz (eV/Å)
C1    2.561   -2.437  0.038   -1.514     2.236      -4.379
O2    1.320   -1.661  0.448   0.057      -7.383     -11.290
C3    1.416   -1.058  1.473   3.965      7.685      12.161
C4    0.121   -0.149  1.865   3.432      -2.403     -12.310
C5    0.123   1.012   0.720   -2.989     -2.256     1.456
N6    0.632   2.151   0.817   3.489      0.600      1.360
O7    1.707   2.057   1.869   -1.592     -0.136     -0.601
C8    -0.900  0.949   -0.376  2.793      -7.954     1.961
C9    -1.192  -0.554  -0.947  -3.399     7.389      -0.512
C10   -2.306  -0.531  -1.826  3.312      -1.605     1.591
C11   -2.792  0.742   -2.295  -5.701     -17.868    -7.531
F12   -3.703  0.497   -3.411  1.586      1.636      2.128
C13   -2.401  1.714   -1.806  1.380      18.287     2.869
C14   -1.556  1.984   -0.755  0.483      1.898      -0.688
H15   2.317   -2.962  -1.049  0.379      1.267      3.143
H16   2.713   -3.103  0.805   0.612      -1.681     1.548
H17   3.473   -1.753  -0.169  -1.707     -0.765     0.751
H18   2.352   -0.307  1.419   -1.572     -0.945     0.516
H19   1.702   -1.695  2.444   -0.737     0.705      -1.371
H20   0.236   0.171   2.710   0.950      3.661      9.108
H21   -0.575  -0.879  1.679   -2.582     -0.880     -0.045
H22   2.067   2.935   1.863   0.105      0.679      -0.090
H23   -0.794  -1.313  -0.389  0.935      -2.042     0.532
H24   -2.516  -1.551  -2.131  -0.987     0.502      -0.650
H25   -2.814  2.651   -2.290  0.292      -0.808     0.443
H26   -1.130  2.938   -0.457  -0.990     0.180      -0.097

# C[Si](C)(C)CSSCB(O)O

Energy above the relaxed shape: 0.328 eV

atom  x (Å)   y (Å)   z (Å)   Fx (eV/Å)  Fy (eV/Å)  Fz (eV/Å)
C1    -0.820  -2.196  -0.661  -0.395     0.135      0.869
Si2   0.592   -1.833  0.463   1.046      0.669      0.002
C3    0.234   -2.254  2.221   -1.715     0.795      1.170
C4    2.153   -2.707  -0.094  -0.449     -1.295     0.973
C5    1.011   0.031   0.372   0.201      -0.094     -1.075
S6    -0.325  1.002   1.038   -0.230     0.464      0.186
S7    0.303   2.958   0.841   0.132      -0.605     1.084
C8    -0.116  3.313   -0.823  0.283      0.447      -1.904
B9    -1.680  3.331   -1.160  0.245      0.226      -0.022
O10   -2.630  3.527   -0.200  0.756      -0.290     0.709
O11   -2.035  3.265   -2.473  -1.689     0.016      -0.003
H12   -0.584  -1.953  -1.664  0.281      0.331      -1.087
H13   -1.697  -1.618  -0.369  -0.027     -0.042     -0.014
H14   -1.072  -3.240  -0.635  -0.201     -0.555     0.066
H15   -0.760  -1.746  2.569   1.714      -0.893     -0.594
H16   1.013   -1.951  2.944   -0.282     -0.124     -0.458
H17   0.085   -3.331  2.299   -0.024     -0.059     0.160
H18   2.028   -3.816  -0.050  -0.088     0.703      -0.143
H19   3.016   -2.518  0.536   0.056      0.299      0.213
H20   2.420   -2.454  -1.086  0.246      0.267      -1.120
H21   1.186   0.317   -0.697  -0.136     -0.261     0.757
H22   1.928   0.237   0.921   0.069      -0.041     0.104
H23   0.275   4.345   -0.995  -0.317     -0.457     0.147
H24   0.488   2.705   -1.546  -0.597     0.296      0.621
H25   -2.194  3.471   0.681   -0.527     0.139      -0.784
H26   -3.026  3.322   -2.571  1.647      -0.074     0.145

# CC(=O)C[C@H](O)C(=O)C[S@](C)=O

Energy above the relaxed shape: 0.493 eV

atom  x (Å)   y (Å)   z (Å)   Fx (eV/Å)  Fy (eV/Å)  Fz (eV/Å)
C1    1.181   1.829   2.248   -0.011     0.027      -0.010
C2    0.033   1.564   1.318   0.008      -0.003     -0.025
O3    -0.314  2.365   0.473   0.006      0.002      0.028
C4    -0.680  0.247   1.514   0.008      -0.086     -0.181
C5    -1.725  -0.110  0.455   0.073      -0.622     -0.387
O6    -2.625  -1.044  0.993   -0.174     -0.078     0.166
C7    -1.136  -0.772  -0.843  1.949      10.611     2.693
O8    -1.329  -1.839  -1.114  -1.633     -8.874     -2.244
C9    -0.309  0.215   -1.724  -0.050     -0.825     -0.069
S10   1.483   -0.083  -1.590  -0.095     0.098      -0.081
C11   1.527   -1.737  -2.277  0.019      -0.003     -0.028
O12   1.800   -0.225  -0.146  -0.011     -0.034     0.054
H13   1.997   1.165   1.965   0.007      -0.007     -0.006
H14   1.499   2.864   2.159   -0.001     -0.010     0.004
H15   0.903   1.604   3.277   -0.002     -0.004     0.015
H16   -1.224  0.313   2.459   -0.019     0.002      0.032
H17   0.057   -0.548  1.628   0.014      0.022      0.014
H18   -2.259  0.804   0.175   0.064      -0.098     -0.144
H19   -2.528  -1.846  0.464   -0.082     -0.012     0.108
H20   -0.579  0.022   -2.761  0.060      0.088      -0.105
H21   -0.447  1.265   -1.474  -0.148     -0.151     0.164
H22   0.886   -2.395  -1.697  0.032      -0.025     -0.002
H23   2.566   -2.051  -2.212  -0.029     -0.012     -0.001
H24   1.208   -1.702  -3.317  0.010      -0.004     0.005